Reaction energies, calculated (isolated molecules, 298.15 K, ±5 kJ/mol)

{"reaction": "O=C(Oc1cccc2ccccc12)c1ccccn1 + O[N+](=O)[O-] -> O=C(Oc1cccc2cc([N+](=O)[O-])ccc12)c1ccccn1 + O", "reaction_enthalpy_kj_per_mol": -128.2}